**Computed proton affinities (isolated molecules, 298.15 K, ±0.5 kcal/mol)**

CCOc1cccnc1:

ion formed	atom	proton affinity (kcal/mol)
CCOc1ccc[nH+]c1	N	227.1
CC[OH+]c1cccnc1	O	185.4

CCOc1ccco1:

ion formed	atom	proton affinity (kcal/mol)
CC[OH+]c1ccco1	O	183.1